Enthalpies of isomers (calculated, gas phase, 298.15 K)

**C13H19NO3S (±0.012 eV)**

| isomer | enthalpy above the lowest of these (eV) |
| --- | --- |
| O=S(=O)(c1cccnc1)[C@@H]1CCC[C@@H](CCO)C1 | 0.102 |
| O=S(=O)(c1cccnc1)[C@@H]1CCC[C@H](CCO)C1 | 0.000 |

**C8H11NO3 (±0.02 eV)**

| isomer | enthalpy above the lowest of these (eV) |
| --- | --- |
| CC(=O)Oc1coc(C(C)C)n1 | 0.754 |
| C=C(C)C(=O)/C=C\[C@@H](O)C(N)=O | 1.167 |
| C=C[C@@H]1CC(=O)N(C(=O)OC)C1 | 0.726 |
| CC#C/C=N\OC(=O)CCCO | 3.982 |
| C#CCN(C)C(=O)CC(=O)OC | 2.381 |
| C#CC/N=C(\COC(C)=O)OC | 3.058 |
| C#C[C@@H]1CN(OC(C)=O)CCO1 | 4.285 |
| O=C(O)[C@@H]1NC(=O)[C@H]1C1CCC1 | 1.247 |
| CC(=O)O/C=N/C(=O)CC1CC1 | 1.634 |
| CC(=O)O/C=C\[C@@H]1C[C@H]1C(N)=O | 1.163 |
| CO[C@@H](C)Oc1cnccc1O | 1.414 |
| C=C[C@@H]1CCN(C(=O)O)C(=O)C1 | 0.000 |

**C18H28N4O2 (±0.015 eV)**

| isomer | enthalpy above the lowest of these (eV) |
| --- | --- |
| CN(C)[C@@H]1C[C@@H]2CCCOCC[C@H]2[C@@H](C(=O)Nc2cncnc2)C1 | 0.162 |
| CN(C)[C@@H]1C[C@@H]2CCCOCC[C@@H]2[C@@H](C(=O)Nc2cncnc2)C1 | 0.193 |
| CN(C)[C@@H]1C[C@H]2CCCOCC[C@@H]2[C@@H](C(=O)Nc2cncnc2)C1 | 0.047 |
| CN(C)[C@@H]1C[C@@H]2CCCOCC[C@H]2[C@H](C(=O)Nc2cncnc2)C1 | 0.000 |

**C8H9F2NO3 (±0.03 eV)**

| isomer | enthalpy above the lowest of these (eV) |
| --- | --- |
| CC(=O)C[C@@H]1C(=O)NC(=O)[C@H]1C(F)F | 0.000 |
| OCc1c(O)ccc(C(F)F)c1NO | 2.921 |